One bond to hydrogen stretched or pressed: computed positions (Å) and forces (kcal/mol/Å, ±0.2); atoms in the order of the SMILES, hydrogens last

| molecule | bond | relaxed length (Å) | length (Å) | force on H, away from its neighbour (kcal/mol/Å) | energy above the relaxed shape (kcal/mol) |
| --- | --- | --- | --- | --- | --- |
| C=C/C(C)=C/SC | C7–H16 | 1.087 | 0.999 | 86.7 | 3.5 |
| C=CCc1ccc(-c2ccco2)o1 | C11–H23 | 1.074 | 1.396 | -117.0 | 25.3 |

C=C/C(C)=C/SC

Positions:
C1 2.279 0.330 1.980
C2 1.180 0.665 1.292
C3 0.517 -0.178 0.305
C4 1.087 -1.532 0.012
C5 -0.587 0.293 -0.304
S6 -1.515 -0.573 -1.503
C7 -2.785 0.660 -1.830
H8 2.712 1.011 2.697
H9 2.769 -0.625 1.843
H10 0.729 1.636 1.468
H11 2.115 -1.447 -0.343
H12 0.509 -2.056 -0.745
H13 1.102 -2.145 0.914
H14 -0.962 1.279 -0.055
H15 -3.356 0.874 -0.930
H16 -2.380 1.499 -2.192
H17 -3.448 0.235 -2.579

Forces:
C1 0.0 -0.3 -0.4
C2 0.2 0.2 0.4
C3 0.8 -0.7 0.4
C4 0.0 0.6 0.4
C5 -0.6 -0.1 -0.5
S6 0.6 -0.9 0.3
C7 -35.7 -68.7 29.7
H8 0.0 -0.1 0.0
H9 -0.1 0.3 0.1
H10 -0.1 0.0 -0.1
H11 0.1 0.0 -0.1
H12 -0.3 -0.2 -0.4
H13 0.0 -0.1 0.1
H14 0.0 0.4 0.2
H15 -0.6 -1.5 0.2
H16 36.3 72.3 -31.3
H17 -0.5 -1.2 1.0

C=CCc1ccc(-c2ccco2)o1

Positions:
C1 3.829 2.660 -0.221
C2 3.239 1.589 0.303
C3 2.373 0.645 -0.471
C4 0.983 0.610 0.060
C5 0.278 1.420 0.891
C6 -1.027 0.844 1.012
C7 -1.015 -0.276 0.243
C8 -2.004 -1.277 -0.050
C9 -2.000 -2.385 -0.840
C10 -3.299 -2.969 -0.704
C11 -3.984 -2.173 0.152
O12 -3.210 -1.131 0.563
O13 0.205 -0.436 -0.346
H14 4.449 3.310 0.378
H15 3.708 2.911 -1.268
H16 3.372 1.366 1.356
H17 2.782 -0.368 -0.413
H18 2.366 0.925 -1.526
H19 0.644 2.319 1.353
H20 -1.861 1.203 1.588
H21 -1.176 -2.731 -1.436
H22 -3.671 -3.858 -1.180
H23 -5.278 -2.210 0.674

Forces:
C1 -0.2 -0.1 -0.8
C2 0.2 0.3 0.7
C3 0.0 -0.9 -0.3
C4 -0.1 0.4 0.5
C5 0.1 -0.2 -0.2
C6 -0.1 0.3 0.3
C7 0.4 0.7 0.2
C8 1.5 -1.2 -1.6
C9 -0.6 1.3 1.3
C10 -5.1 -4.0 -0.8
C11 -96.4 0.8 41.2
O12 -7.8 -0.8 2.9
O13 -0.6 -0.4 0.0
H14 0.2 0.1 0.2
H15 -0.1 0.0 0.4
H16 -0.1 -0.1 -0.3
H17 -0.1 0.4 -0.2
H18 0.0 0.1 0.1
H19 0.1 0.0 0.0
H20 0.0 -0.1 -0.1
H21 -0.1 -0.3 -0.1
H22 0.2 0.3 0.2
H23 108.5 3.4 -43.6